**Computed bonds broken and formed (gas phase, 298.15 K, bond dissociation enthalpies in kJ/mol, ±3 kJ/mol)**

C#CCOc1cccc(C2CC2)c1 + Cl (hydrogen chloride) -> C#CCOc1cccc(Cl)c1 + C1CC1 (cyclopropane): ΔH 43.1 kJ/mol
  broken: C-C in C#CCOc1cccc(C2CC2)c1 471.7, Cl-H in Cl (hydrogen chloride) 431.1
  formed: C-Cl in C#CCOc1cccc(Cl)c1 405.0, C-H in C1CC1 (cyclopropane) 454.7

N#Cc1cccc(C(=O)N2CC(C#N)CCCC2N)c1 + O (water) -> N#Cc1cccc(O)c1 + N#CC1CCCC(N)N(C=O)C1: ΔH 39.1 kJ/mol
  broken: C-C in N#Cc1cccc(C(=O)N2CC(C#N)CCCC2N)c1 406.0, O-H in O (water) 496.4
  formed: C-O in N#Cc1cccc(O)c1 468.3, C-H in N#CC1CCCC(N)N(C=O)C1 395.0